Electron affinities of radicals (computed, isolated molecules, 298.15 K, from a machine-learned potential, ±1.9 kJ/mol)

radical: anion, electron affinity (kJ/mol)
[NH]C1C=CCOO1: [NH-]C1C=CCOO1, 157
CCN([CH]C=O)C=O: CCN(C=O)[CH-]C=O, 195
[O]CC1CCCC(S)O1: [O-]CC1CCCC(S)O1, 214
OCC1CCCC([S])O1: OCC1CCCC([S-])O1, 241
N=C([O])CCCO: N=C([O-])CCCO, 321